**Deprotonation enthalpy by substituent (computed, isolated molecules, 298.15 K, machine-learned potential, ±0.02 eV)**

substituent,molecule,product,deprotonation enthalpy (eV)
dihydroxyboryl,COCCC(B(O)O)C(=O)O,COCCC(B(O)O)C(=O)[O-],14.367
2-hydroxyethyl,COCCC(CCO)C(=O)O,COCCC(CCO)C(=O)[O-],14.400
hydroxymethyl,COCCC(CO)C(=O)O,COCCC(CO)C(=O)[O-],14.439
trifluoromethyl,COCCC(C(=O)O)C(F)(F)F,COCCC(C(=O)[O-])C(F)(F)F,14.478
4-(trifluoromethyl)phenyl,COCCC(C(=O)O)c1ccc(C(F)(F)F)cc1,COCCC(C(=O)[O-])c1ccc(C(F)(F)F)cc1,14.482
H,COCCCC(=O)O,COCCCC(=O)[O-],14.922